# Conformers (calculated, gas phase, atoms numbered as in the SMILES, hydrogens last, ±0.004 eV)

## C=C[C@@H](CN)N/C=C\C(C)C

conformer,shape,ΔE (eV)
1,C1-C2-C3-C4 116°; C2-C3-C4-N5 64°; C3-C4-N5-H18 -80°; C2-C3-N6-C7 60°; C3-N6-C7-C8 -148°,0.000
2,C1-C2-C3-C4 109°; C2-C3-C4-N5 -68°; C3-C4-N5-H18 -178°; C2-C3-N6-C7 62°; C3-N6-C7-C8 146°,0.038
3,C1-C2-C3-C4 -120°; C2-C3-C4-N5 -58°; C3-C4-N5-H18 63°; C2-C3-N6-C7 72°; C3-N6-C7-C8 -150°,0.066
4,C1-C2-C3-C4 -112°; C2-C3-C4-N5 68°; C3-C4-N5-H18 -70°; C2-C3-N6-C7 65°; C3-N6-C7-C8 -157°,0.075
5,C1-C2-C3-C4 115°; C2-C3-C4-N5 177°; C3-C4-N5-H18 -167°; C2-C3-N6-C7 69°; C3-N6-C7-C8 152°; hydrogen bond N6-H···N5 2.27 Å,0.076

## C=C[C@@H](CN)N/C=C\C(F)F

conformer,shape,ΔE (eV)
1,C1-C2-C3-C4 114°; C2-C3-C4-N5 176°; C3-C4-N5-H18 -167°; C2-C3-N6-C7 60°; C3-N6-C7-C8 159°,0.000
2,C1-C2-C3-C4 -106°; C2-C3-C4-N5 -180°; C3-C4-N5-H18 -169°; C2-C3-N6-C7 70°; C3-N6-C7-C8 158°,0.040
3,C1-C2-C3-C4 113°; C2-C3-C4-N5 -61°; C3-C4-N5-H18 54°; C2-C3-N6-C7 65°; C3-N6-C7-C8 -158°,0.067
4,C1-C2-C3-C4 2°; C2-C3-C4-N5 -176°; C3-C4-N5-H18 -70°; C2-C3-N6-C7 149°; C3-N6-C7-C8 161°,0.071

## C=C[C@@H](CN)N/C=C\CC

conformer,shape,ΔE (eV)
1,C1-C2-C3-C4 114°; C2-C3-C4-N5 177°; C3-C4-N5-H17 75°; C2-C3-N6-C7 69°; C3-N6-C7-C8 145°; hydrogen bond N6-H···N5 2.27 Å,0.000
2,C1-C2-C3-C4 121°; C2-C3-C4-N5 -172°; C3-C4-N5-H17 -174°; C2-C3-N6-C7 72°; C3-N6-C7-C8 -146°,0.070
3,C1-C2-C3-C4 119°; C2-C3-C4-N5 -175°; C3-C4-N5-H17 69°; C2-C3-N6-C7 70°; C3-N6-C7-C8 -145°,0.071
4,C1-C2-C3-C4 109°; C2-C3-C4-N5 -67°; C3-C4-N5-H17 64°; C2-C3-N6-C7 63°; C3-N6-C7-C8 147°,0.079
5,C1-C2-C3-C4 -121°; C2-C3-C4-N5 71°; C3-C4-N5-H17 174°; C2-C3-N6-C7 126°; C3-N6-C7-C8 -45°; hydrogen bond N6-H···N5 2.28 Å,0.109

## C=C[C@@H](CN)N/C=C/CO

conformer,shape,ΔE (eV)
1,C1-C2-C3-C4 -114°; C2-C3-C4-N5 68°; C3-C4-N5-H17 -70°; C2-C3-N6-C7 66°; C3-N6-C7-C8 -157°,0.000
2,C1-C2-C3-C4 101°; C2-C3-C4-N5 175°; C3-C4-N5-H17 73°; C2-C3-N6-C7 78°; C3-N6-C7-C8 -16°; hydrogen bond N6-H···N5 2.23 Å,0.048
3,C1-C2-C3-C4 116°; C2-C3-C4-N5 177°; C3-C4-N5-H17 -167°; C2-C3-N6-C7 68°; C3-N6-C7-C8 147°; hydrogen bond N6-H···N5 2.28 Å,0.065
4,C1-C2-C3-C4 5°; C2-C3-C4-N5 177°; C3-C4-N5-H17 163°; C2-C3-N6-C7 -68°; C3-N6-C7-C8 -144°,0.086
5,C1-C2-C3-C4 94°; C2-C3-C4-N5 56°; C3-C4-N5-H17 -67°; C2-C3-N6-C7 74°; C3-N6-C7-C8 -13°,0.096

## C=C[C@@H](CN)N/C=C\CO

conformer,shape,ΔE (eV)
1,C1-C2-C3-C4 -120°; C2-C3-C4-N5 -172°; C3-C4-N5-H17 67°; C2-C3-N6-C7 79°; C3-N6-C7-C8 -165°; hydrogen bond N6-H···O10 2.23 Å,0.000
2,C1-C2-C3-C4 115°; C2-C3-C4-N5 178°; C3-C4-N5-H17 -165°; C2-C3-N6-C7 63°; C3-N6-C7-C8 163°; hydrogen bond N6-H···O10 2.28 Å,0.007
3,C1-C2-C3-C4 114°; C2-C3-C4-N5 177°; C3-C4-N5-H17 -166°; C2-C3-N6-C7 67°; C3-N6-C7-C8 149°; hydrogen bond N6-H···N5 2.26 Å,0.033
4,C1-C2-C3-C4 -134°; C2-C3-C4-N5 -172°; C3-C4-N5-H17 -68°; C2-C3-N6-C7 156°; C3-N6-C7-C8 -28°; hydrogen bond O10-H···N5 1.97 Å,0.086
5,C1-C2-C3-C4 115°; C2-C3-C4-N5 177°; C3-C4-N5-H17 74°; C2-C3-N6-C7 69°; C3-N6-C7-C8 146°; hydrogen bond N6-H···N5 2.26 Å,0.095

## C=C[C@@H](CN)N/C=C/S(C)(=O)=O

conformer,shape,ΔE (eV)
1,C1-C2-C3-C4 -116°; C2-C3-C4-N5 71°; C3-C4-N5-H19 173°; C2-C3-N6-C7 77°; C3-N6-C7-C8 0°,0.000
2,C1-C2-C3-C4 104°; C2-C3-C4-N5 171°; C3-C4-N5-H19 73°; C2-C3-N6-C7 74°; C3-N6-C7-C8 -13°; hydrogen bond N6-H···N5 2.22 Å,0.028
3,C1-C2-C3-C4 119°; C2-C3-C4-N5 175°; C3-C4-N5-H19 74°; C2-C3-N6-C7 59°; C3-N6-C7-C8 160°,0.080
4,C1-C2-C3-C4 116°; C2-C3-C4-N5 -173°; C3-C4-N5-H19 -51°; C2-C3-N6-C7 76°; C3-N6-C7-C8 6°,0.141
5,C1-C2-C3-C4 -133°; C2-C3-C4-N5 -176°; C3-C4-N5-H19 -55°; C2-C3-N6-C7 132°; C3-N6-C7-C8 -1°,0.162